## Calculated geometry (isolated molecules, Å, at the energy minimum)

33
C11H15F3N4
C -0.6238 2.4241 0.0353
H -2.5856 2.2872 2.4260
N 1.4032 -1.5874 -0.2216
H -3.2017 2.7092 -0.5134
C -2.7959 3.0816 0.4378
C 1.0175 -1.9958 1.8979
H 3.0233 -2.5940 -3.0259
C 1.3515 -2.5800 0.7011
H -0.7543 2.0319 -0.9815
C 1.6633 -1.6764 -1.6368
F 0.5996 -2.0624 -3.6964
H -3.3445 1.1504 1.3133
H -0.4138 2.0579 2.9897
C 2.8182 -2.6084 -1.9588
H -3.4718 3.8396 0.8287
H 3.7040 -2.2783 -1.4227
C 0.8564 -0.6269 1.5926
H -1.2288 0.4104 0.5494
N 1.0917 -0.3811 0.3051
H 1.5545 -3.6037 0.4424
C 0.3972 -2.0937 -2.3742
H 0.4336 2.6324 0.1848
H 2.5915 -3.6318 -1.6682
N -1.4414 3.6050 0.2992
H -1.3674 4.2864 -0.4437
H 0.9067 -2.4674 2.8566
N 0.5818 0.3831 2.5177
C -0.2919 1.2729 2.2444
F 0.0224 -3.3373 -2.0541
C -1.1743 1.3801 1.0369
C -2.5782 1.9173 1.4002
H 1.8812 -0.6600 -1.9597
F -0.6242 -1.2849 -2.1021
SMILES: C[C@H](n1ccc(/N=C\[C@H]2CCNC2)n1)C(F)(F)F

33
C11H15F3N4
C 2.5770 -2.1617 -2.1744
C -0.4653 3.2614 1.0527
C 2.1265 -0.5866 -0.5659
F -2.9006 1.6152 -1.1811
H -2.5975 2.9181 1.0273
H -3.6583 0.8605 1.8701
H 1.6052 -2.9180 1.2415
H -0.5326 4.2578 0.6232
C -1.8408 2.3554 -0.8463
C 0.9760 -1.6143 -0.4090
H 1.7958 0.4242 -0.3444
H -2.7122 -1.6205 2.6022
H 2.9447 -0.8385 0.1142
H 1.5344 -3.6681 -0.9639
C 0.8843 -2.1395 0.9878
N -0.5098 0.3940 1.1897
H 1.9504 -0.2682 -2.5542
H 3.4817 -2.5955 -1.7455
C -1.6844 2.4432 0.6685
C 1.3320 -2.7082 -1.4411
N 2.6140 -0.7188 -1.9340
N 0.0884 -1.8061 1.9288
F -0.7744 1.8248 -1.4435
C -2.1914 -0.8111 2.1257
H 0.4384 2.7730 0.7007
C -2.6796 0.4235 1.7771
F -2.0264 3.5776 -1.3592
H 0.5032 -2.8584 -2.1308
C -0.8381 -0.7807 1.7240
H -0.4151 3.3416 2.1354
H 0.0433 -1.1206 -0.6747
N -1.6481 1.1197 1.2401
H 2.5791 -2.3752 -3.2408
SMILES: C[C@H](n1ccc(/N=C\[C@@H]2CCNC2)n1)C(F)(F)F

41
C15H24N2
H -0.8704 2.2185 -0.4065
H 0.0660 -2.9128 0.5630
H -2.0453 -1.9521 0.0825
H 0.1753 2.9561 -3.9577
H -0.3805 -1.2703 -0.9282
C 0.7892 1.4638 -2.4637
C 0.6576 -0.0407 0.4894
C 1.7308 1.0774 0.5708
H -1.1828 -1.5006 2.9650
H 1.3005 3.1203 -0.1262
H 0.6381 -3.1150 2.1974
N 0.0492 0.4391 -1.9200
H -1.9435 -0.2173 -2.2917
H 2.4264 1.0367 -0.2656
C -1.9866 0.0786 0.8515
C -0.0429 2.0997 -3.3445
H -2.3431 0.3633 -0.1398
C 1.0052 2.4383 0.6690
C -1.2475 -2.1045 2.0549
H -3.2071 -1.6116 1.3272
C -2.1700 -1.4343 1.0378
H 1.8535 -2.2378 -0.9326
H -1.7001 -3.0530 2.3497
C 1.0872 -1.1967 1.4097
H 2.5681 -0.7221 -1.4787
C 0.4599 -0.5775 -0.9513
C -0.4925 2.1202 0.6118
H 1.4745 -1.6113 -2.5383
H 1.2103 -0.7667 2.4079
H 2.3334 0.9135 1.4648
H -2.6465 0.5956 1.5526
N -1.2720 1.4874 -3.3754
C -0.5931 0.6661 1.0752
H 2.0798 -1.5432 1.1128
H -1.0847 2.7844 1.2416
C 0.1568 -2.4005 1.5260
H -0.4122 0.6721 2.1572
C 1.6656 -1.3318 -1.5037
H 1.8101 1.6495 -2.1902
H 1.2541 2.9203 1.6143
C -1.1708 0.4987 -2.5177
SMILES: C[C@H](n1ccnc1)[C@]12CCCCC[C@@H]1CCC2

41
C15H24N2
H 1.9825 1.0025 1.5740
H -0.5295 1.1940 -2.1818
H 3.2306 -0.7813 -0.0124
H -1.6258 -0.2693 3.3404
H -2.7563 2.2298 -1.7588
C -2.1893 1.7600 -0.9527
H -3.8050 0.3474 -0.8864
C 0.2243 0.2266 0.5020
H 0.2450 2.3528 0.5304
C 1.5118 -0.6034 -2.7207
C 3.5701 -0.5060 -2.1993
C -0.8359 -0.4604 2.6134
C -0.7067 1.8525 -1.3275
C 1.2732 0.1788 1.6538
H -1.3636 1.2195 1.4885
H 1.3210 1.6710 -0.6702
H 1.3133 -2.4819 0.7365
C -2.3643 -0.3714 0.5354
C 2.8897 -0.6907 -1.0258
C -1.1393 0.1729 1.2576
N 2.6998 -0.4538 -3.2601
H -0.4465 -2.5582 0.6732
H 4.6327 -0.4102 -2.3372
H 0.5152 -3.0725 -0.7146
H -0.5089 2.8618 -1.6948
H -0.4510 -0.9068 -1.1869
C 0.3959 -0.9412 -0.5024
H -2.2698 -1.4457 0.3634
H 0.5776 -0.6229 -3.2572
N 1.5584 -0.7477 -1.3697
H -2.3590 -0.2528 -1.6376
H -2.3949 2.3526 -0.0571
C 0.3244 1.5724 -0.2328
H 1.8535 -0.7411 1.6125
H -0.7161 -1.5426 2.5308
H 0.3021 1.2297 3.2875
H 1.0250 -0.2963 3.7812
H -3.2026 -0.2581 1.2269
C -2.7185 0.3336 -0.7880
C 0.4469 -2.3446 0.0925
C 0.4898 0.2010 2.9738
SMILES: C[C@H](n1ccnc1)[C@@]12CCCCC[C@H]1CCC2